## Conformers, calculated (gas phase, atoms numbered as in the SMILES, hydrogens last, ±0.1 kcal/mol)

### C=CO[C@H](/C=C\C(=O)O)c1cccs1

{"conformer": "1", "shape": "C1-C2-O3-C4 -2°; C2-O3-C4-C5 -165°; O3-C4-C5-C6 148°; C5-C6-C7-O8 4°; C6-C7-O9-H21 -180°", "relative_energy_kcal_per_mol": 0.00}
{"conformer": "2", "shape": "C1-C2-O3-C4 -4°; C2-O3-C4-C5 -164°; O3-C4-C5-C6 147°; C5-C6-C7-O8 7°; C6-C7-O9-H21 -180°", "relative_energy_kcal_per_mol": 0.51}
{"conformer": "3", "shape": "C1-C2-O3-C4 -1°; C2-O3-C4-C5 -75°; O3-C4-C5-C6 149°; C5-C6-C7-O8 4°; C6-C7-O9-H21 -180°", "relative_energy_kcal_per_mol": 1.06}
{"conformer": "4", "shape": "C1-C2-O3-C4 -175°; C2-O3-C4-C5 -169°; O3-C4-C5-C6 147°; C5-C6-C7-O8 7°; C6-C7-O9-H21 -179°", "relative_energy_kcal_per_mol": 1.67}
{"conformer": "5", "shape": "C1-C2-O3-C4 165°; C2-O3-C4-C5 -71°; O3-C4-C5-C6 145°; C5-C6-C7-O8 6°; C6-C7-O9-H21 -180°", "relative_energy_kcal_per_mol": 2.14}

### C=CO[C@H](/C=C/C(=O)OC)B(O)O

{"conformer": "1", "shape": "C1-C2-O3-C4 6°; C2-O3-C4-C5 -80°; O3-C4-C5-C6 -7°; C5-C6-C7-O8 -1°; C6-C7-O9-C10 180°", "relative_energy_kcal_per_mol": 0.00}
{"conformer": "2", "shape": "C1-C2-O3-C4 5°; C2-O3-C4-C5 -80°; O3-C4-C5-C6 -7°; C5-C6-C7-O8 178°; C6-C7-O9-C10 179°", "relative_energy_kcal_per_mol": 0.58}
{"conformer": "3", "shape": "C1-C2-O3-C4 175°; C2-O3-C4-C5 -75°; O3-C4-C5-C6 -6°; C5-C6-C7-O8 -1°; C6-C7-O9-C10 180°", "relative_energy_kcal_per_mol": 0.84}
{"conformer": "4", "shape": "C1-C2-O3-C4 -2°; C2-O3-C4-C5 -166°; O3-C4-C5-C6 -6°; C5-C6-C7-O8 180°; C6-C7-O9-C10 180°", "relative_energy_kcal_per_mol": 1.53}
{"conformer": "5", "shape": "C1-C2-O3-C4 3°; C2-O3-C4-C5 -174°; O3-C4-C5-C6 139°; C5-C6-C7-O8 0°; C6-C7-O9-C10 -180°", "relative_energy_kcal_per_mol": 5.58}

### C=CO[C@H](/C=C\C(=O)OC)B(O)O

{"conformer": "1", "shape": "C1-C2-O3-C4 -3°; C2-O3-C4-C5 -164°; O3-C4-C5-C6 155°; C5-C6-C7-O8 16°; C6-C7-O9-C10 180°; hydrogen bond O12-H···O8 1.87 Å", "relative_energy_kcal_per_mol": 0.00}
{"conformer": "2", "shape": "C1-C2-O3-C4 2°; C2-O3-C4-C5 -72°; O3-C4-C5-C6 -61°; C5-C6-C7-O8 159°; C6-C7-O9-C10 180°", "relative_energy_kcal_per_mol": 7.10}
{"conformer": "3", "shape": "C1-C2-O3-C4 4°; C2-O3-C4-C5 -177°; O3-C4-C5-C6 150°; C5-C6-C7-O8 -1°; C6-C7-O9-C10 179°", "relative_energy_kcal_per_mol": 8.78}

### C=CO[C@H](/C=C/C(=O)OC)C(C)(C)C

{"conformer": "1", "shape": "C1-C2-O3-C4 7°; C2-O3-C4-C5 -80°; O3-C4-C5-C6 -11°; C5-C6-C7-O8 0°; C6-C7-O9-C10 -180°", "relative_energy_kcal_per_mol": 0.00}
{"conformer": "2", "shape": "C1-C2-O3-C4 1°; C2-O3-C4-C5 -76°; O3-C4-C5-C6 138°; C5-C6-C7-O8 -3°; C6-C7-O9-C10 -180°", "relative_energy_kcal_per_mol": 0.56}
{"conformer": "3", "shape": "C1-C2-O3-C4 6°; C2-O3-C4-C5 -80°; O3-C4-C5-C6 -12°; C5-C6-C7-O8 178°; C6-C7-O9-C10 180°", "relative_energy_kcal_per_mol": 0.79}
{"conformer": "4", "shape": "C1-C2-O3-C4 168°; C2-O3-C4-C5 -72°; O3-C4-C5-C6 125°; C5-C6-C7-O8 -1°; C6-C7-O9-C10 180°", "relative_energy_kcal_per_mol": 1.58}
{"conformer": "5", "shape": "C1-C2-O3-C4 171°; C2-O3-C4-C5 -78°; O3-C4-C5-C6 -8°; C5-C6-C7-O8 178°; C6-C7-O9-C10 179°", "relative_energy_kcal_per_mol": 1.64}

### C=CO[C@H](/C=C\C(=O)OC)C(C)(C)C

{"conformer": "1", "shape": "C1-C2-O3-C4 -1°; C2-O3-C4-C5 -79°; O3-C4-C5-C6 139°; C5-C6-C7-O8 -1°; C6-C7-O9-C10 180°", "relative_energy_kcal_per_mol": 0.00}
{"conformer": "2", "shape": "C1-C2-O3-C4 169°; C2-O3-C4-C5 -75°; O3-C4-C5-C6 134°; C5-C6-C7-O8 5°; C6-C7-O9-C10 180°", "relative_energy_kcal_per_mol": 1.48}
{"conformer": "3", "shape": "C1-C2-O3-C4 0°; C2-O3-C4-C5 -78°; O3-C4-C5-C6 143°; C5-C6-C7-O8 169°; C6-C7-O9-C10 -180°", "relative_energy_kcal_per_mol": 1.73}

### C=CO[C@H](/C=C/C(=O)OC)C(F)(F)F

{"conformer": "1", "shape": "C1-C2-O3-C4 8°; C2-O3-C4-C5 -85°; O3-C4-C5-C6 -4°; C5-C6-C7-O8 -2°; C6-C7-O9-C10 -179°", "relative_energy_kcal_per_mol": 0.00}
{"conformer": "2", "shape": "C1-C2-O3-C4 8°; C2-O3-C4-C5 -85°; O3-C4-C5-C6 -3°; C5-C6-C7-O8 179°; C6-C7-O9-C10 179°", "relative_energy_kcal_per_mol": 0.66}
{"conformer": "3", "shape": "C1-C2-O3-C4 3°; C2-O3-C4-C5 -79°; O3-C4-C5-C6 140°; C5-C6-C7-O8 -1°; C6-C7-O9-C10 -180°", "relative_energy_kcal_per_mol": 0.68}
{"conformer": "4", "shape": "C1-C2-O3-C4 -170°; C2-O3-C4-C5 -150°; O3-C4-C5-C6 3°; C5-C6-C7-O8 -3°; C6-C7-O9-C10 -180°", "relative_energy_kcal_per_mol": 1.16}